## Computed conformers (isolated molecules, atoms numbered as in the SMILES, hydrogens last, ±0.1 kcal/mol)

### O=C(OC1CCSCC1)c1nc(C#Cc2cncnn2)n[nH]1

conformer: shape | ΔE (kcal/mol)
1: O1-C2-O3-C4 0°; C2-O3-C4-C5 81°; O1-C2-C10-N11 -179°; O3 on C4 axial | 0.00
2: O1-C2-O3-C4 0°; C2-O3-C4-C5 -155°; O1-C2-C10-N11 179°; O3 on C4 equatorial | 0.23
3: O1-C2-O3-C4 0°; C2-O3-C4-C5 155°; O1-C2-C10-N11 -179°; O3 on C4 equatorial | 0.33
4: O1-C2-O3-C4 1°; C2-O3-C4-C5 -155°; O1-C2-C10-N11 0°; O3 on C4 equatorial | 1.76
5: O1-C2-O3-C4 0°; C2-O3-C4-C5 -65°; O1-C2-C10-N11 179°; O3 on C4 equatorial | 2.84

### O=C(O[C@H]1CCSc2ncccc21)c1ccccc1

1: O1-C2-O3-C4 0°; C2-O3-C4-C5 148°; O1-C2-C14-C15 -4° | 0.00
2: O1-C2-O3-C4 -1°; C2-O3-C4-C5 152°; O1-C2-C14-C15 -178° | 0.04
3: O1-C2-O3-C4 -1°; C2-O3-C4-C5 84°; O1-C2-C14-C15 178° | 0.34
4: O1-C2-O3-C4 0°; C2-O3-C4-C5 83°; O1-C2-C14-C15 -178° | 1.10

### O=C(O[C@H]1CCc2ccccc2C1)[C@]12CCOC[C@H]1CNCS2

1: O1-C2-O3-C4 -2°; C2-O3-C4-C5 160°; O1-C2-C14-C15 -63°; C2 on C14 equatorial; S23 on C14 axial; C20 on C19 equatorial; C2 on C14 axial; C15 on C14 equatorial; C18 on C19 axial | 0.00
2: O1-C2-O3-C4 6°; C2-O3-C4-C5 80°; O1-C2-C14-C15 141° | 0.91
3: O1-C2-O3-C4 -7°; C2-O3-C4-C5 77°; O1-C2-C14-C15 -32° | 1.85
4: O1-C2-O3-C4 -3°; C2-O3-C4-C5 161°; O1-C2-C14-C15 151° | 3.24
5: O1-C2-O3-C4 0°; C2-O3-C4-C5 156°; O1-C2-C14-C15 -38° | 3.53